Proton affinities, calculated (isolated molecules, 298.15 K, ±2 kJ/mol)

O=C(CS(=O)(=O)c1cscn1)NC1CCCCC1

ion formed: atom, proton affinity (kJ/mol)
- O=S(=O)(CC(=[OH+])NC1CCCCC1)c1cscn1: O, 939
- O=C(CS(=O)(=O)c1csc[nH+]1)NC1CCCCC1: N, 932

CC(=O)C(=Cc1ccco1)C1CC1

- CC(=[OH+])C(=Cc1ccco1)C1CC1: O, 907

O=CCNc1ccccc1

- O=CC[NH2+]c1ccccc1: N, 902